Calculated reaction enthalpies from bond strengths (gas phase, 298.15 K, bond dissociation enthalpies in kcal/mol, ±0.5 kcal/mol)

N#CC1CCCC(Cl)S1 + C (methane) -> CCl (chloromethane) + N#CC1CCCCS1
Broken: Cl-C in N#CC1CCCC(Cl)S1 77.3, C-H in C (methane) 104.7
Formed: Cl-C in CCl (chloromethane) 83.6, C-H in N#CC1CCCCS1 94.7
ΔH = 182.0 - 178.3 = 3.7 kcal/mol

N#CC1CCCC(NCC2CCCO2)O1 + N (ammonia) -> NCC1CCCO1 + N#CC1CCCC(N)O1
Broken: C-N in N#CC1CCCC(NCC2CCCO2)O1 88.2, N-H in N (ammonia) 107.2
Formed: C-N in NCC1CCCO1 88.2, N-H in N#CC1CCCC(N)O1 103.4
ΔH = 195.4 - 191.6 = 3.8 kcal/mol

N#CC1CCCC1OC(F)(F)F + [H][H] (hydrogen) -> N#CC1CCCC1O + FC(F)F (fluoroform)
Broken: O-C in N#CC1CCCC1OC(F)(F)F 103.2, H-H in [H][H] (hydrogen) 104.1
Formed: O-H in N#CC1CCCC1O 106.1, C-H in FC(F)F (fluoroform) 106.6
ΔH = 207.3 - 212.7 = -5.4 kcal/mol